A distorted molecule, calculated positions (Å), relaxed positions (Å), forces (meV/Å, ±9) and work on the way back, half of force times distance (meV). Atoms in the order of the SMILES, hydrogens last

C=Cc1cccc(/C=C/[N+](=O)[O-])c1

C1: at (1.545, 3.577, 0.341); relaxed (1.411, 3.474, 0.541); force (2790, -1035, 6304); work (497)
C2: at (0.429, 3.208, -0.166); relaxed (0.358, 3.147, -0.212); force (-5044, -3074, -4326); work (372)
C3: at (-0.239, 1.683, -0.408); relaxed (-0.184, 1.797, -0.419); force (1128, 1951, 31); work (142)
C4: at (-1.371, 1.583, -1.264); relaxed (-1.282, 1.632, -1.264); force (1224, 4894, 1086); work (174)
C5: at (-1.925, 0.339, -1.485); relaxed (-1.831, 0.372, -1.487); force (-4088, 5259, -3361); work (-102)
C6: at (-1.406, -0.636, -0.863); relaxed (-1.290, -0.743, -0.874); force (2609, -8925, 2444); work (615)
C7: at (-0.225, -0.635, -0.047); relaxed (-0.185, -0.605, -0.022); force (-159, -6508, 294); work (-97)
C8: at (0.619, -1.805, 0.619); relaxed (0.439, -1.741, 0.653); force (-18948, -5824, -14455); work (1273)
C9: at (0.179, -3.104, 0.635); relaxed (0.096, -3.020, 0.503); force (-2798, 10255, -6726); work (991)
N10: at (0.862, -3.963, 1.209); relaxed (0.799, -4.054, 1.240); force (1425, -9929, 7911); work (530)
O11: at (1.682, -3.843, 2.157); relaxed (1.713, -3.743, 1.989); force (235, 1122, -2142); work (240)
O12: at (0.194, -5.065, 1.151); relaxed (0.406, -5.200, 1.048); force (1469, -408, -551); work (212)
C13: at (0.363, 0.452, 0.206); relaxed (0.351, 0.662, 0.196); force (1063, 10555, 3); work (1102)
H14: at (1.631, 4.571, 0.811); relaxed (1.727, 4.503, 0.623); force (448, -39, -1395); work (154)
H15: at (1.975, 2.813, 1.149); relaxed (1.985, 2.740, 1.091); force (-202, 1312, -2119); work (13)
H16: at (-0.119, 3.943, -0.811); relaxed (-0.167, 3.935, -0.738); force (86, -630, 885); work (33)
H17: at (-1.935, 2.641, -1.665); relaxed (-1.713, 2.501, -1.746); force (1882, -3215, 1016); work (393)
H18: at (-2.855, 0.481, -2.126); relaxed (-2.685, 0.265, -2.141); force (1203, -1541, 896); work (262)
H19: at (-1.709, -1.709, -0.983); relaxed (-1.728, -1.715, -1.049); force (-509, 1205, -220); work (8)
H20: at (1.189, -1.587, 1.157); relaxed (1.253, -1.531, 1.335); force (15656, 6343, 13891); work (1915)
H21: at (-0.590, -3.345, -0.099); relaxed (-0.676, -3.429, -0.125); force (238, -631, 733); work (7)
H22: at (1.129, 0.777, 0.909); relaxed (1.202, 0.755, 0.859); force (293, -1137, -199); work (28)

Sum of the work: 8761 meV. Energy above the relaxed shape: 7987 meV